## Conformers of Nc1ccc(-c2ccc(C3CC3)o2)cc1 (computed, isolated molecules, atoms numbered as in the SMILES, hydrogens last, ±0.4 kJ/mol)

conformer  shape                                                   ΔE (kJ/mol)
1          H16-N1-C2-C3 26°; C4-C5-C6-C7 175°; C8-C9-C10-C11 145°  0.0
2          H16-N1-C2-C3 27°; C4-C5-C6-C7 6°; C8-C9-C10-C11 -21°    2.2
3          H16-N1-C2-C3 27°; C4-C5-C6-C7 -172°; C8-C9-C10-C11 92°  2.2
4          H16-N1-C2-C3 27°; C4-C5-C6-C7 179°; C8-C9-C10-C11 -35°  6.0